Electron affinities of radicals (computed, gas phase, 298.15 K, ±2 kJ/mol)

radical: anion; electron affinity (kJ/mol)
CN(C)[C]1CCCC1=O: CN(C)[C-]1CCCC1=O; 104.9
CN(C)C1CC[CH]C1=O: CN(C)C1CC[CH-]C1=O; 178.4